Reaction energies, calculated (isolated molecules, 298.15 K, from a machine-learned potential, ±3 kJ/mol)

reaction	type	ΔH (kJ/mol)	ΔG (kJ/mol)
N#CCC(=O)C(O)c1ccc([N+](=O)[O-])cc1 + O[N+](=O)[O-] ⇌ N#CCC(=O)C(O)c1ccc([N+](=O)[O-])cc1[N+](=O)[O-] + O	nitration of the aromatic ring with nitric acid	-103.3	-93.6
N#CCC(O)C(=O)CC(F)F + C ⇌ CC(=O)C(O)CC#N + CC(F)F	exchange of groups with methane	-6.4	-16.3
N#CCC(O)C(=O)C[N+](=O)[O-] + 3 [H][H] ⇌ N#CCC(O)C(=O)CN + 2 O	reduction of the nitro group with hydrogen	-455.3	-441.0
N#CCCC(=O)C(O)OC(F)(F)F + C ⇌ C#N + CCCC(=O)C(O)OC(F)(F)F	exchange of groups with methane	32.6	32.3
N#CCCC(=O)C(O)Oc1ccccc1 + [H][H] ⇌ N#CCCC(O)C(O)Oc1ccccc1	hydrogenation of the C=O bond	-81.5	-41.8
N#Cc1ccc(C(O)C(=O)CS)cc1 + O ⇌ N#Cc1ccc(C(O)C(O)(O)CS)cc1	hydration of the carbonyl group	-39.2	13.2
N#Cc1ccc(CC(=O)C(N)O)cc1 + O[N+](=O)[O-] ⇌ N#Cc1ccc(CC(=O)C(N)O)cc1[N+](=O)[O-] + O	nitration of the aromatic ring with nitric acid	-98.0	-90.4
NC(=O)C(O)C(=O)CC1CCC1 + [H][H] ⇌ NC(=O)C(O)C(O)CC1CCC1	hydrogenation of the C=O bond	-56.6	-21.2